# Electron affinities of radicals, calculated (isolated molecules, 298.15 K, from a machine-learned potential, ±2 kJ/mol)

radical	anion	electron affinity (kJ/mol)
[O]C(=O)c1ccc2nc(S)[nH]c2c1	O=C([O-])c1ccc2nc(S)[nH]c2c1	352.3
O=C(O)c1ccc2nc([S])[nH]c2c1	O=C(O)c1ccc2nc([S-])[nH]c2c1	310.3
O=C(O)c1ccc2c(c1)[N]C(S)=N2	O=C(O)c1ccc2nc(S)[n-]c2c1	344.0
[O]C(=O)c1nc2ccc(Br)cc2[nH]1	O=C([O-])c1nc2ccc(Br)cc2[nH]1	414.2
O=C(O)C1=Nc2ccc(Br)cc2[N]1	O=C(O)c1nc2ccc(Br)cc2[n-]1	400.2
[O]C(=O)c1nc2ccc(C3CC3)cc2[nH]1	O=C([O-])c1nc2ccc(C3CC3)cc2[nH]1	392.7
O=C(O)C1=Nc2ccc(C3CC3)cc2[N]1	O=C(O)c1nc2ccc(C3CC3)cc2[n-]1	372.0
[O]C(=O)c1nc2ccc(CO)cc2[nH]1	O=C([O-])c1nc2ccc(CO)cc2[nH]1	405.3
[O]Cc1ccc2nc(C(=O)O)[nH]c2c1	O=C(O)c1nc2ccc(C[O-])cc2[nH]1	247.7
O=C(O)C1=Nc2ccc(CO)cc2[N]1	O=C(O)c1nc2ccc(CO)cc2[n-]1	391.7